Calculated enthalpies of isomers (isolated molecules, 298.15 K)

C5H10N2O3 (±0.8 kJ/mol):

| isomer | enthalpy above the lowest of these (kJ/mol) |
| --- | --- |
| CO[C@@H]1N[C@@H](/C=N\O)CO1 | 0 |
| CO[C@@H]1N[C@@H](/C=N/O)CO1 | 1 |
| CO[C@@H]1N[C@H](/C=N/O)CO1 | 3 |
| CO[C@@H]1N[C@H](/C=N\O)CO1 | 3 |

C14H18N4S (±3 kJ/mol):

| isomer | enthalpy above the lowest of these (kJ/mol) |
| --- | --- |
| CN(c1cc2cc(N)cnc2cc1N)[C@@H]1CCSC1 | 0 |
| c1cnnc(CCC[C@@H]2CCSc3n[nH]cc3C2)c1 | 154 |
| CN(c1ccc2ccnnc2c1)[C@@H]1CCSCNC1 | 177 |
| c1cc(CCC[C@@H]2CCNCS2)c2nnncc2c1 | 183 |

C14H20FN (±1.1 kJ/mol):

| isomer | enthalpy above the lowest of these (kJ/mol) |
| --- | --- |
| CN(C)[C@@H]1CC[C@H](F)C[C@H]1c1ccccc1 | 0 |
| CN(C)[C@@H]1CC[C@@H](F)C[C@H]1c1ccccc1 | 2 |
| CN(C)[C@@H]1CC[C@@H](F)C[C@@H]1c1ccccc1 | 12 |
| CN(C)[C@@H]1CC[C@H](F)C[C@@H]1c1ccccc1 | 15 |